Bonds broken and formed, computed (gas phase, 298.15 K, bond dissociation enthalpies in kJ/mol, ±2 kJ/mol)

COOC(=O)CSC + C (methane) → COOC + CSCC=O
Broken: O-C in COOC(=O)CSC 322.8, C-H in C (methane) 438.0
Formed: O-C in COOC 278.5, C-H in CSCC=O 376.7
ΔH = 760.8 - 655.2 = 105.6 kJ/mol